Geometry (calculated, isolated molecules, Å, at the energy minimum)

32
C8H14N6O3S
H 0.427 -4.353 -3.880
O 0.480 -4.111 -2.953
C 2.309 1.983 0.140
C -2.390 0.017 0.007
S 1.103 -0.383 0.125
H -1.472 -0.902 -2.453
C -0.266 -2.445 -1.726
C -1.046 -1.195 -1.492
H 1.660 2.784 -0.221
H 2.099 0.312 3.416
H 0.250 -2.943 -0.910
H -3.102 -1.785 -0.989
C -2.226 -1.380 -0.487
N 1.803 1.271 3.291
H 0.065 0.762 2.312
H 2.631 1.842 3.195
O 2.182 -0.831 -0.697
H -3.124 2.715 1.173
N -0.255 -2.923 -2.907
H 3.061 2.408 0.803
C -1.293 0.812 -0.299
H 0.619 2.416 2.038
H -1.944 -2.049 0.326
N -1.476 2.040 0.173
N 1.547 0.978 0.866
C 0.940 1.381 2.148
H 2.823 1.516 -0.695
N -2.676 1.928 0.741
O 0.534 -1.235 1.125
C -0.229 0.057 -1.008
N -3.281 0.739 0.674
H 0.248 0.576 -1.838

Structure: CN(CN)S(=O)(=O)[C@@H]1c2n[nH]nc2C[C@@H]1/C=N/O

44
C14H25N3O2
C 0.369 -0.995 0.787
O 0.289 4.303 -3.305
H 1.482 2.334 -0.213
C -2.078 -1.560 1.072
H 5.265 -0.351 1.787
H -1.741 -1.501 2.114
H -1.304 -3.538 0.801
H -3.769 -2.980 -0.650
N -2.789 -3.225 -0.610
H -2.729 -4.200 -0.872
O 2.571 0.660 1.626
H 0.528 -2.036 1.082
C 2.698 -0.061 0.648
H -4.050 -0.870 1.745
H -2.908 -3.489 1.515
H -3.448 1.485 0.625
H 0.853 5.069 -3.432
C -1.025 -0.860 0.189
H 0.346 0.025 -1.842
C -3.329 -0.692 0.947
N 0.873 3.683 -2.183
H -1.011 2.663 0.389
H 5.978 -0.159 0.173
H 0.437 -0.408 1.703
H 1.840 -1.467 -0.708
C 0.647 1.817 -0.687
C -2.748 0.715 0.949
C 1.514 -0.583 -0.152
H 1.986 0.631 -1.867
C 5.128 0.091 0.801
H -0.066 1.529 1.319
H -1.047 -1.351 -0.787
C 0.215 2.644 -1.856
H -2.419 0.973 1.960
C 1.127 0.460 -1.214
C -1.524 0.614 0.028
H -3.824 -0.877 -0.010
H -0.666 2.356 -2.430
C -2.272 -3.035 0.746
C -0.498 1.699 0.333
H 5.072 1.170 0.921
H 3.983 -1.024 -0.609
H -1.874 0.738 -1.003
N 3.920 -0.399 0.171

Structure: CNC(=O)[C@@H]1C[C@@H](/C=N/O)C[C@@H]2CC[C@@H](CN)[C@@H]2C1